**Conformers, computed (isolated molecules, atoms numbered as in the SMILES, hydrogens last, ±0.1 kcal/mol)**

O[C@@]1(/C=C/C2CCC2)CCCCO1

conformer  shape                                                                                       ΔE (kcal/mol)
1          H14-O1-C2-C3 55°; O1-C2-C3-C4 21°; C3-C4-C5-C6 -130°; O1 on C2 axial; C3 on C2 equatorial   0.00
2          H14-O1-C2-C3 53°; O1-C2-C3-C4 -121°; C3-C4-C5-C6 105°; O1 on C2 axial; C3 on C2 equatorial  0.39
3          H14-O1-C2-C3 54°; O1-C2-C3-C4 -122°; C3-C4-C5-C6 52°; O1 on C2 axial; C3 on C2 equatorial   2.76
4          H14-O1-C2-C3 60°; O1-C2-C3-C4 -128°; C3-C4-C5-C6 129°                                       3.88
5          H14-O1-C2-C3 53°; O1-C2-C3-C4 22°; C3-C4-C5-C6 -112°                                        4.76

O[C@@]1(/C=C\C2CCC2)CCCCO1

conformer  shape                                                                                         ΔE (kcal/mol)
1          H14-O1-C2-C3 55°; O1-C2-C3-C4 32°; C3-C4-C5-C6 66°; O1 on C2 axial; C3 on C2 equatorial       0.00
2          H14-O1-C2-C3 54°; O1-C2-C3-C4 -125°; C3-C4-C5-C6 -174°; O1 on C2 axial; C3 on C2 equatorial   1.08
3          H14-O1-C2-C3 -160°; O1-C2-C3-C4 -167°; C3-C4-C5-C6 123°; O1 on C2 axial; C3 on C2 equatorial  1.99
4          H14-O1-C2-C3 53°; O1-C2-C3-C4 49°; C3-C4-C5-C6 -134°                                          3.42
5          H14-O1-C2-C3 56°; O1-C2-C3-C4 154°; C3-C4-C5-C6 61°; O1 on C2 axial; C3 on C2 equatorial      3.51

O[C@@]1(/C=N/c2ccnnn2)COC[C@@H]2CCCCS[C@@H]21

conformer  shape                                                                                                                                                                   ΔE (kcal/mol)
1          H21-O1-C2-C3 7°; O1-C2-C3-N4 -7°; C3-N4-C5-C6 150°; O1 on C2 axial; C3 on C2 equatorial; C15 on C14 equatorial; S19 on C20 axial; hydrogen bond O1-H···N4 1.99 Å        0.00
2          H21-O1-C2-C3 -153°; O1-C2-C3-N4 119°; C3-N4-C5-C6 -146°; O1 on C2 axial; C3 on C2 equatorial; C15 on C14 equatorial; S19 on C20 axial; hydrogen bond O1-H···O12 2.22 Å  0.16
3          H21-O1-C2-C3 -153°; O1-C2-C3-N4 115°; C3-N4-C5-C6 -148°; O1 on C2 axial; C3 on C2 equatorial; C15 on C14 equatorial; S19 on C20 axial; hydrogen bond O1-H···O12 2.21 Å  0.17
4          H21-O1-C2-C3 10°; O1-C2-C3-N4 -11°; C3-N4-C5-C6 144°; O1 on C2 axial; C3 on C2 equatorial; C15 on C14 equatorial; S19 on C20 axial; hydrogen bond O1-H···N4 2.00 Å      2.02
5          H21-O1-C2-C3 -87°; O1-C2-C3-N4 118°; C3-N4-C5-C6 -142°; O1 on C2 axial; C3 on C2 equatorial; C15 on C14 equatorial; S19 on C20 axial                                    3.39

O[C@@]1(/C=N/c2ccnnn2)COC[C@@H]2CCCCS[C@H]21

conformer  shape                                                                                                                                                                  ΔE (kcal/mol)
1          H21-O1-C2-C3 0°; O1-C2-C3-N4 5°; C3-N4-C5-C6 146°; O1 on C2 axial; C3 on C2 equatorial; C15 on C14 equatorial; S19 on C20 equatorial; hydrogen bond O1-H···N4 2.03 Å   0.00
2          H21-O1-C2-C3 73°; O1-C2-C3-N4 -152°; C3-N4-C5-C6 -141°; O1 on C2 axial; C3 on C2 equatorial; C15 on C14 equatorial; S19 on C20 equatorial                              0.50
3          H21-O1-C2-C3 4°; O1-C2-C3-N4 2°; C3-N4-C5-C6 -167°; O1 on C2 axial; C3 on C2 equatorial; C15 on C14 equatorial; S19 on C20 equatorial; hydrogen bond O1-H···N4 2.01 Å  0.61
4          H21-O1-C2-C3 71°; O1-C2-C3-N4 -165°; C3-N4-C5-C6 146°; O1 on C2 axial; C3 on C2 equatorial; C15 on C14 equatorial; S19 on C20 equatorial                               1.02

O[C@@]1(/C=N/c2ccnnn2)COC[C@H]2CCCCS[C@@H]21

conformer  shape                                                                              ΔE (kcal/mol)
1          H21-O1-C2-C3 76°; O1-C2-C3-N4 148°; C3-N4-C5-C6 145°                               0.00
2          H21-O1-C2-C3 2°; O1-C2-C3-N4 2°; C3-N4-C5-C6 145°; hydrogen bond O1-H···N4 2.03 Å  0.19
3          H21-O1-C2-C3 -174°; O1-C2-C3-N4 164°; C3-N4-C5-C6 -146°                            0.87
4          H21-O1-C2-C3 -170°; O1-C2-C3-N4 174°; C3-N4-C5-C6 -139°                            0.92
5          H21-O1-C2-C3 79°; O1-C2-C3-N4 148°; C3-N4-C5-C6 143°                               1.41

O[C@@]1(CNC2CCCC2)CC[C@@H](F)[C@@H](/N=C/c2cnccn2)O1

conformer  shape                                                                                                                                                                                                       ΔE (kcal/mol)
1          H24-O1-C2-C3 37°; O1-C2-C3-N4 -54°; C2-C3-N4-C5 174°; C3-N4-C5-C6 -71°; C12-C14-N15-C16 118°; O1 on C2 equatorial; C3 on C2 axial; F13 on C12 axial; N15 on C14 equatorial; hydrogen bond O1-H···N4 2.13 Å  0.00
2          H24-O1-C2-C3 72°; O1-C2-C3-N4 -178°; C2-C3-N4-C5 -178°; C3-N4-C5-C6 -173°; C12-C14-N15-C16 118°                                                                                                             4.69
3          H24-O1-C2-C3 -179°; O1-C2-C3-N4 64°; C2-C3-N4-C5 178°; C3-N4-C5-C6 179°; C12-C14-N15-C16 121°; O1 on C2 equatorial; C3 on C2 axial; F13 on C12 axial; N15 on C14 equatorial                                 5.73
4          H24-O1-C2-C3 162°; O1-C2-C3-N4 70°; C2-C3-N4-C5 -60°; C3-N4-C5-C6 -65°; C12-C14-N15-C16 119°                                                                                                                6.39
5          H24-O1-C2-C3 172°; O1-C2-C3-N4 171°; C2-C3-N4-C5 72°; C3-N4-C5-C6 -178°; C12-C14-N15-C16 -95°; hydrogen bond O1-H···N15 2.08 Å                                                                              6.68